Computed torsional energies (isolated molecules, the rest relaxed at each angle, atoms numbered as in the SMILES, hydrogens last, ±0.1 kcal/mol):

C[Si](C)(C)CC=O

Si2-C5-C6-O7 angle (degrees),torsional energy (kcal/mol)
-150,3.2
-120,0.9
-90,0.0
-60,1.0
-30,1.8
0,1.9
30,1.8
60,1.0
90,0.0
120,0.9
150,3.2
180,4.9

O[C@@H](Cl)c1ccc(F)cc1

O1-C2-C4-C5 angle (degrees),torsional energy (kcal/mol)
-150,1.0
-120,1.7
-90,1.4
-60,0.4
-30,0.0
0,0.3
30,0.9
60,1.7
90,1.3
120,0.4
150,0.0
180,0.3

COC(=O)c1cc(=O)cco1

C1-O2-C3-O4 angle (degrees),torsional energy (kcal/mol)
-150,9.8
-120,11.6
-90,12.5
-60,9.2
-30,3.0
0,0.0
30,3.0
60,9.2
90,12.5
120,11.6
150,9.8
180,11.3

C[C@@H](N)N=O

C1-C2-N4-O5 angle (degrees),torsional energy (kcal/mol)
-150,0.7
-120,0.0
-90,0.8
-60,2.4
-30,2.4
0,1.8
30,2.2
60,1.8
90,1.0
120,0.7
150,1.3
180,2.2